## Heats of reaction, calculated (isolated molecules, 298.15 K, ±0.02 eV)

reaction	type	ΔH (eV)
CO[SiH2]N + chlorine, ClCl → N[SiH2]OCCl + hydrogen chloride, Cl	chlorination of a saturated carbon	-1.384
CN(C)N1C=CC=CC1 + bromine, BrBr → CN(C)N1C=CC(Br)C(Br)C1	addition of bromine to the C=C bond	-1.275
CN(C)N1C=CC=CC1 + hydrogen bromide, Br → CN(C)N1C=CCC(Br)C1	addition of hydrogen bromide to the C=C bond	-0.672
CN(C)N1C=CC=CC1 + hydrogen, [H][H] → CN(C)N1CC=CCC1	hydrogenation of the C=C bond	-0.950
CN(C)N1C=CC=CC1 + bromine, BrBr → CN(C)N1CC=CC(Br)C1Br	addition of bromine to the C=C bond	-1.220
CN(C)N1C=CC=CC1 + hydrogen chloride, Cl → CN(C)N1CC=CC(Cl)C1	addition of hydrogen chloride to the C=C bond	-0.374
CN(C)N1C=CC=CC1 + hydrogen chloride, Cl → CN(C)N1C=CC(Cl)CC1	addition of hydrogen chloride to the C=C bond	-0.653
CN(C)N1C=CC=CC1 + water, O → CN(C)N1C=CC(O)CC1	addition of water to the C=C bond	-0.409
CN(C)N1C=CC=CC1 + ethylene, C=C → CN(C)N1CC2C=CC1CC2	Diels-Alder reaction with ethylene	-1.138
ClC1=CCCC1 + chlorine, ClCl → ClC1=CCC(Cl)C1 + hydrogen chloride, Cl	chlorination of a saturated carbon	-1.304
ClC1=CCCC1 + hydrogen chloride, Cl → ClC1(Cl)CCCC1	addition of hydrogen chloride to the C=C bond	-0.539
ClC1=CCCC1 + chlorine, ClCl → ClC1=CC(Cl)CC1 + hydrogen chloride, Cl	chlorination of a saturated carbon	-1.348
ClC1=CCCC1 + bromine, BrBr → ClC1(Br)CCCC1Br	addition of bromine to the C=C bond	-1.034
ClC1=CCCC1 + hydrogen chloride, Cl → ClC1CCCC1Cl	addition of hydrogen chloride to the C=C bond	-0.635
ClC1=CCCC1 + water, O → OC1CCCC1Cl	addition of water to the C=C bond	-0.431
ClC1=CCCC1 + hydrogen bromide, Br → ClC1CCCC1Br	addition of hydrogen bromide to the C=C bond	-0.721
ClC1=CCCC1 + water, O → OC1(Cl)CCCC1	addition of water to the C=C bond	-0.585
CC(C)(C)CNCCN + chlorine, ClCl → CC(C)(C)CNC(Cl)CN + hydrogen chloride, Cl	chlorination of a saturated carbon	-1.565
CC(C)(C)CNCCN + methane, C → isobutane, CC(C)C + CCNCCN	exchange of groups with methane	0.196
CC(C)(C)CNCCN + methane, C → ethylamine, CCN + CNCC(C)(C)C	exchange of groups with methane	0.230
CC(C)(C)CNCCN + chlorine, ClCl → CC(C)(CCl)CNCCN + hydrogen chloride, Cl	chlorination of a saturated carbon	-1.288
CC(=O)OC=CCl + water, O → CC(=O)OCC(O)Cl	addition of water to the C=C bond	-0.687
CC(=O)OC=CCl + water, O → CC(=O)OC(O)CCl	addition of water to the C=C bond	-0.845
CC(=O)OC=CCl + hydrogen, [H][H] → CC(=O)OCCCl	hydrogenation of the C=C bond	-1.330
CC(=O)OC=CCl + water, O → acetic acid, CC(=O)O + OC=CCl	hydrolysis of the C(=O)-O bond	-0.125
CC(=O)OC=CCl + hydrogen bromide, Br → CC(=O)OC(Br)CCl	addition of hydrogen bromide to the C=C bond	-0.777
CC(=O)OC=CCl + bromine, BrBr → CC(=O)OC(Br)C(Cl)Br	addition of bromine to the C=C bond	-1.016
CC(=O)OC=CCl + chlorine, ClCl → O=C(CCl)OC=CCl + hydrogen chloride, Cl	chlorination of a saturated carbon	-0.964
CC(=O)OC=CCl + hydrogen bromide, Br → CC(=O)OCC(Cl)Br	addition of hydrogen bromide to the C=C bond	-0.648
CC(C)C1=CCC1 + water, O → CC(C)C1(O)CCC1	addition of water to the C=C bond	-0.667
CC(C)C1=CCC1 + water, O → CC(C)C1CCC1O	addition of water to the C=C bond	-0.623
CC(C)C1=CCC1 + methane, C → ethane, CC + CCC1=CCC1	exchange of groups with methane	0.180
CC(C)C1=CCC1 + chlorine, ClCl → CC(C)(Cl)C1=CCC1 + hydrogen chloride, Cl	chlorination of a saturated carbon	-1.441
CC(C)C1=CCC1 + hydrogen chloride, Cl → CC(C)C1CCC1Cl	addition of hydrogen chloride to the C=C bond	-0.860
CC(C)C1=CCC1 + hydrogen chloride, Cl → CC(C)C1(Cl)CCC1	addition of hydrogen chloride to the C=C bond	-0.878
CC(C)C1=CCC1 + hydrogen bromide, Br → CC(C)C1(Br)CCC1	addition of hydrogen bromide to the C=C bond	-0.950
CC(C)C1=CCC1 + hydrogen bromide, Br → CC(C)C1CCC1Br	addition of hydrogen bromide to the C=C bond	-0.937
FC#Cc1nnno1 + methane, C → fluoroacetylene, C#CF + Cc1nnno1	exchange of groups with methane	-0.108
FC#Cc1nnno1 + hydrogen, [H][H] → FC=Cc1nnno1	hydrogenation of the C#C bond to C=C	-2.779
O=C(O)C1C=CC=C1 + hydrogen chloride, Cl → O=C(O)C1C=CC(Cl)C1	addition of hydrogen chloride to the C=C bond	-0.574
O=C(O)C1C=CC=C1 + methanol, CO → COC(=O)C1C=CC=C1 + water, O	esterification with methanol	-0.215
O=C(O)C1C=CC=C1 + methane, C → CC1C=CC=C1 + formic acid, O=CO	exchange of groups with methane	0.318
O=C(O)C1C=CC=C1 + hydrogen bromide, Br → O=C(O)C1C=CCC1Br	addition of hydrogen bromide to the C=C bond	-0.621
O=C(O)C1C=CC=C1 + hydrogen bromide, Br → O=C(O)C1C=CC(Br)C1	addition of hydrogen bromide to the C=C bond	-0.681
O=C(O)C1C=CC=C1 → cyclopentadiene, C1=CCC=C1 + carbon dioxide, O=C=O	loss of carbon dioxide	-0.379
O=C(O)C1C=CC=C1 + bromine, BrBr → O=C(O)C1C=CC(Br)C1Br	addition of bromine to the C=C bond	-1.100
O=C(O)C1C=CC=C1 + methylamine, CN → CNC(=O)C1C=CC=C1 + water, O	condensation of the acid with methylamine	-0.368
CC(=O)NC(N)=O + chlorine, ClCl → NC(=O)NC(=O)CCl + hydrogen chloride, Cl	chlorination of a saturated carbon	-1.098
CC(=O)NC(N)=O + water, O → acetic acid, CC(=O)O + urea, NC(N)=O	hydrolysis of the C(=O)-N bond	0.132
CC(=O)NC(N)=O + methane, C → ethane, CC + NC(=O)NC=O	exchange of groups with methane	0.413
CC(=O)NC(N)=O + water, O → acetamide, CC(N)=O + NC(=O)O	hydrolysis of the C(=O)-N bond	0.087
Oc1ncon1 + nitric acid, O[N+](=O)[O-] → O=[N+]([O-])c1nc(O)no1 + water, O	nitration of the aromatic ring with nitric acid	-0.648
Oc1ncon1 + chlorine, ClCl → Oc1noc(Cl)n1 + hydrogen chloride, Cl	chlorination of the aromatic ring	-1.098
acetoxycyclobutane, CC(=O)OC1CCC1 + hydrogen, [H][H] → CCCCOC(C)=O	opening of the four-membered ring with hydrogen	-1.392
acetoxycyclobutane, CC(=O)OC1CCC1 + methane, C → ethane, CC + O=COC1CCC1	exchange of groups with methane	0.427
acetoxycyclobutane, CC(=O)OC1CCC1 + water, O → acetic acid, CC(=O)O + hydroxycyclobutane, OC1CCC1	hydrolysis of the C(=O)-O bond	0.169
acetoxycyclobutane, CC(=O)OC1CCC1 + chlorine, ClCl → CC(=O)OC1CCC1Cl + hydrogen chloride, Cl	chlorination of a saturated carbon	-1.355
acetoxycyclobutane, CC(=O)OC1CCC1 + hydrogen, [H][H] → CCC(C)OC(C)=O	opening of the four-membered ring with hydrogen	-1.567
acetoxycyclobutane, CC(=O)OC1CCC1 + chlorine, ClCl → O=C(CCl)OC1CCC1 + hydrogen chloride, Cl	chlorination of a saturated carbon	-1.002
C=CC=NCCO → C=CC=NC=C + water, O	loss of water	0.263
C=CC=NCCO + hydrogen chloride, Cl → CC(Cl)C=NCCO	addition of hydrogen chloride to the C=C bond	-0.567
C=CC=NCCO + chlorine, ClCl → C=CC=NC(Cl)CO + hydrogen chloride, Cl	chlorination of a saturated carbon	-1.265
C=CC=NCCO + hydrogen, [H][H] → CCC=NCCO	hydrogenation of the C=C bond	-1.204
C=CC=NCCO + water, O → OCCC=NCCO	addition of water to the C=C bond	-0.352
C=CC=NCCO + chlorine, ClCl → C=CC=NCC(O)Cl + hydrogen chloride, Cl	chlorination of a saturated carbon	-1.503
C=CC=NCCO + water, O → CC(O)C=NCCO	addition of water to the C=C bond	-0.466
C=CC=NCCO + 1,3-butadiene, C=CC=C → OCCN=CC1CC=CCC1	Diels-Alder reaction with 1,3-butadiene	-1.596